# Bond dissociation enthalpy by substituent (calculated, isolated molecules, 298.15 K, from a machine-learned potential, ±0.03 eV)

substituent: molecule; product; bond dissociation enthalpy (eV)
- mercapto: CC(C)c1cc2cccc(S)c2[nH]1; CC(C)c1[c]c2cccc(S)c2[nH]1 + [H]; 5.173
- cyclopropyl: CC(C)c1cc2cccc(C3CC3)c2[nH]1; CC(C)c1[c]c2cccc(C3CC3)c2[nH]1 + [H]; 5.176
- ethyl: CCc1cccc2cc(C(C)C)[nH]c12; CCc1cccc2[c]c(C(C)C)[nH]c12 + [H]; 5.177
- phenyl: CC(C)c1cc2cccc(-c3ccccc3)c2[nH]1; CC(C)c1[c]c2cccc(-c3ccccc3)c2[nH]1 + [H]; 5.181
- methoxy: COc1cccc2cc(C(C)C)[nH]c12; COc1cccc2[c]c(C(C)C)[nH]c12 + [H]; 5.183
- aminomethyl: CC(C)c1cc2cccc(CN)c2[nH]1; CC(C)c1[c]c2cccc(CN)c2[nH]1 + [H]; 5.183
- acetamido: CC(=O)Nc1cccc2cc(C(C)C)[nH]c12; CC(=O)Nc1cccc2[c]c(C(C)C)[nH]c12 + [H]; 5.185
- methylthio: CSc1cccc2cc(C(C)C)[nH]c12; CSc1cccc2[c]c(C(C)C)[nH]c12 + [H]; 5.186
- methyl: Cc1cccc2cc(C(C)C)[nH]c12; Cc1cccc2[c]c(C(C)C)[nH]c12 + [H]; 5.186
- chloro: CC(C)c1cc2cccc(Cl)c2[nH]1; CC(C)c1[c]c2cccc(Cl)c2[nH]1 + [H]; 5.189
- H: CC(C)c1cc2ccccc2[nH]1; CC(C)c1[c]c2ccccc2[nH]1 + [H]; 5.189
- acetyl: CC(=O)c1cccc2cc(C(C)C)[nH]c12; CC(=O)c1cccc2[c]c(C(C)C)[nH]c12 + [H]; 5.191
- methoxycarbonyl: COC(=O)c1cccc2cc(C(C)C)[nH]c12; COC(=O)c1cccc2[c]c(C(C)C)[nH]c12 + [H]; 5.193
- ethynyl: C#Cc1cccc2cc(C(C)C)[nH]c12; C#Cc1cccc2[c]c(C(C)C)[nH]c12 + [H]; 5.196
- methylsulfonyl: CC(C)c1cc2cccc(S(C)(=O)=O)c2[nH]1; CC(C)c1[c]c2cccc(S(C)(=O)=O)c2[nH]1 + [H]; 5.196
- carbamoyl: CC(C)c1cc2cccc(C(N)=O)c2[nH]1; CC(C)c1[c]c2cccc(C(N)=O)c2[nH]1 + [H]; 5.201
- formyl: CC(C)c1cc2cccc(C=O)c2[nH]1; CC(C)c1[c]c2cccc(C=O)c2[nH]1 + [H]; 5.202
- carboxy: CC(C)c1cc2cccc(C(=O)O)c2[nH]1; CC(C)c1[c]c2cccc(C(=O)O)c2[nH]1 + [H]; 5.204
- cyano: CC(C)c1cc2cccc(C#N)c2[nH]1; CC(C)c1[c]c2cccc(C#N)c2[nH]1 + [H]; 5.209
- nitro: CC(C)c1cc2cccc([N+](=O)[O-])c2[nH]1; CC(C)c1[c]c2cccc([N+](=O)[O-])c2[nH]1 + [H]; 5.217